# Conformers, calculated (isolated molecules, atoms numbered as in the SMILES, hydrogens last, from a machine-learned potential, ±0.4 kJ/mol)

## C[C@H](CCl)n1cc(N)c(/C=C\F)n1

conformer,shape,energy above the lowest (kJ/mol)
1,C1-C2-C3-Cl4 175°; C1-C2-N5-C6 -124°; C6-C7-N8-H21 -22°; C7-C9-C10-C11 -27°,0.00
2,C1-C2-C3-Cl4 67°; C1-C2-N5-C6 -120°; C6-C7-N8-H21 147°; C7-C9-C10-C11 28°,1.12
3,C1-C2-C3-Cl4 -59°; C1-C2-N5-C6 31°; C6-C7-N8-H21 -20°; C7-C9-C10-C11 -27°,2.96
4,C1-C2-C3-Cl4 64°; C1-C2-N5-C6 32°; C6-C7-N8-H21 -146°; C7-C9-C10-C11 -28°,3.10
5,C1-C2-C3-Cl4 176°; C1-C2-N5-C6 70°; C6-C7-N8-H21 -148°; C7-C9-C10-C11 -27°,8.12

## C[C@H](CCl)n1cnnc1C(F)(F)F

conformer,shape,energy above the lowest (kJ/mol)
1,C1-C2-C3-Cl4 -59°; C1-C2-N5-C6 45°; N8-C9-C10-F11 3°,0.00
2,C1-C2-C3-Cl4 66°; C1-C2-N5-C6 45°; N8-C9-C10-F11 3°,2.64
3,C1-C2-C3-Cl4 177°; C1-C2-N5-C6 69°; N8-C9-C10-F11 119°,4.32
4,C1-C2-C3-Cl4 171°; C1-C2-N5-C6 -135°; N8-C9-C10-F11 -15°,8.05
5,C1-C2-C3-Cl4 65°; C1-C2-N5-C6 -135°; N8-C9-C10-F11 -15°,10.73

## C[C@](CF)([C@H]1CC[C@H](S(C)(=O)=O)CN1)[C@H](CO)OC(F)(F)F

conformer,shape,energy above the lowest (kJ/mol)
1,C1-C2-C3-F4 -174°; C1-C2-C5-C6 68°; C7-C8-S9-C10 174°; C1-C2-C15-C16 69°; C2-C15-C16-O17 90°; C2 on C5 equatorial; S9 on C8 equatorial; hydrogen bond O17-H···N14 1.84 Å,0.00
2,C1-C2-C3-F4 -64°; C1-C2-C5-C6 -175°; C7-C8-S9-C10 -60°; C1-C2-C15-C16 61°; C2-C15-C16-O17 75°; C2 on C5 equatorial; S9 on C8 equatorial; hydrogen bond O17-H···N14 1.84 Å,3.51
3,C1-C2-C3-F4 -69°; C1-C2-C5-C6 161°; C7-C8-S9-C10 62°; C1-C2-C15-C16 -49°; C2-C15-C16-O17 -57°; C2 on C5 equatorial; S9 on C8 equatorial,22.35
4,C1-C2-C3-F4 167°; C1-C2-C5-C6 54°; C7-C8-S9-C10 175°; C1-C2-C15-C16 69°; C2-C15-C16-O17 87°; C2 on C5 equatorial; S9 on C8 equatorial,24.30

## C[C@](CF)([C@H]1CC[C@@H](S(C)(=O)=O)CN1)[C@@H](CO)OC(F)(F)F

conformer,shape,energy above the lowest (kJ/mol)
1,C1-C2-C3-F4 -57°; C1-C2-C5-C6 28°; C7-C8-S9-C10 60°; C1-C2-C15-C16 168°; C2-C15-C16-O17 49°; C2 on C5 axial; S9 on C8 equatorial; hydrogen bond O17-H···N14 1.96 Å,0.00
2,C1-C2-C3-F4 169°; C1-C2-C5-C6 53°; C7-C8-S9-C10 -69°; C1-C2-C15-C16 -74°; C2-C15-C16-O17 61°,2.28
3,C1-C2-C3-F4 170°; C1-C2-C5-C6 162°; C7-C8-S9-C10 -81°; C1-C2-C15-C16 -84°; C2-C15-C16-O17 56°; C2 on C5 equatorial; S9 on C8 axial,9.46
4,C1-C2-C3-F4 -165°; C1-C2-C5-C6 -54°; C7-C8-S9-C10 -64°; C1-C2-C15-C16 176°; C2-C15-C16-O17 -85°,11.84
5,C1-C2-C3-F4 -63°; C1-C2-C5-C6 159°; C7-C8-S9-C10 -67°; C1-C2-C15-C16 171°; C2-C15-C16-O17 64°,13.84

## C[C@](CF)(CCCN)c1cc(S(N)(=O)=O)sc1O

conformer,shape,energy above the lowest (kJ/mol)
1,C1-C2-C3-F4 -175°; C1-C2-C5-C6 -64°; C2-C5-C6-C7 -175°; C5-C6-C7-N8 -179°; C6-C7-N8-H30 -65°,0.00
2,C1-C2-C3-F4 -175°; C1-C2-C5-C6 -62°; C2-C5-C6-C7 -171°; C5-C6-C7-N8 -62°; C6-C7-N8-H30 73°,0.23
3,C1-C2-C3-F4 -175°; C1-C2-C5-C6 -55°; C2-C5-C6-C7 -69°; C5-C6-C7-N8 -167°; C6-C7-N8-H30 178°,5.07
4,C1-C2-C3-F4 57°; C1-C2-C5-C6 179°; C2-C5-C6-C7 77°; C5-C6-C7-N8 55°; C6-C7-N8-H30 76°,6.22
5,C1-C2-C3-F4 61°; C1-C2-C5-C6 -62°; C2-C5-C6-C7 -173°; C5-C6-C7-N8 -177°; C6-C7-N8-H30 179°,14.88